Enthalpies of isomers, computed (gas phase, 298.15 K, machine-learned potential, ±0.3 kcal/mol)

**C9H16O**

{"isomer": "C=C/C=C(\\O)CC(C)(C)C", "delta_h_relative_to_the_lowest_isomer_listed_kcal_per_mol": 0.0}
{"isomer": "C=C/C=C(/O)CC(C)(C)C", "delta_h_relative_to_the_lowest_isomer_listed_kcal_per_mol": 0.0}

**C5H9NOSi**

{"isomer": "C#CCNC(=O)C[SiH3]", "delta_h_relative_to_the_lowest_isomer_listed_kcal_per_mol": 25.1}
{"isomer": "CC(=O)[SiH2]CCC#N", "delta_h_relative_to_the_lowest_isomer_listed_kcal_per_mol": 0.0}

**C12H26N3OP**

{"isomer": "CO[C@@]12CNCCN[C@@H]1CC[C@@H](N)[C@H]2P(C)C", "delta_h_relative_to_the_lowest_isomer_listed_kcal_per_mol": 4.4}
{"isomer": "CO[C@@]12CNCCN[C@@H]1CC[C@@H](N)[C@@H]2P(C)C", "delta_h_relative_to_the_lowest_isomer_listed_kcal_per_mol": 2.6}
{"isomer": "CO[C@@]12CNCCN[C@H]1CC[C@@H](N)[C@@H]2P(C)C", "delta_h_relative_to_the_lowest_isomer_listed_kcal_per_mol": 0.0}
{"isomer": "CO[C@@]12CNCCN[C@@H]1CC[C@H](N)[C@@H]2P(C)C", "delta_h_relative_to_the_lowest_isomer_listed_kcal_per_mol": 2.0}